**Conformers (computed, isolated molecules, atoms numbered as in the SMILES, hydrogens last, ±0.1 kcal/mol)**

**[N-]=[N+]=NCC(=O)OCO**

| conformer | shape | energy above the lowest (kcal/mol) |
| --- | --- | --- |
| 1 | N2-N3-C4-C5 -63°; N3-C4-C5-O6 13°; C4-C5-O7-C8 -179°; C5-O7-C8-O9 67°; O7-C8-O9-H14 -75°; hydrogen bond O9-H···O6 2.25 Å | 0.00 |
| 2 | N2-N3-C4-C5 -75°; N3-C4-C5-O6 -146°; C4-C5-O7-C8 179°; C5-O7-C8-O9 -67°; O7-C8-O9-H14 75°; hydrogen bond O9-H···O6 2.23 Å | 0.75 |
| 3 | N2-N3-C4-C5 70°; N3-C4-C5-O6 163°; C4-C5-O7-C8 -176°; C5-O7-C8-O9 -68°; O7-C8-O9-H14 75°; hydrogen bond O9-H···O6 2.24 Å | 0.99 |
| 4 | N2-N3-C4-C5 174°; N3-C4-C5-O6 -7°; C4-C5-O7-C8 179°; C5-O7-C8-O9 -68°; O7-C8-O9-H14 75°; hydrogen bond O9-H···O6 2.25 Å | 2.29 |
| 5 | N2-N3-C4-C5 -168°; N3-C4-C5-O6 -151°; C4-C5-O7-C8 179°; C5-O7-C8-O9 -67°; O7-C8-O9-H14 74°; hydrogen bond O9-H···O6 2.21 Å | 2.68 |

14
[N-]=[N+]=NCC(=O)OCO conformer 1, 0.00 kcal/mol
N -2.78 0.64 -2.32
N -2.39 -0.20 -1.66
N -2.05 -1.22 -1.05
C -1.32 -0.96 0.18
C 0.00 -0.26 -0.05
O 0.33 0.26 -1.09
O 0.75 -0.26 1.06
C 2.01 0.42 0.91
O 1.86 1.77 0.73
H -1.13 -1.93 0.64
H -1.89 -0.36 0.89
H 2.52 0.25 1.86
H 2.54 -0.06 0.09
H 1.56 1.91 -0.17

14
[N-]=[N+]=NCC(=O)OCO conformer 2, 0.75 kcal/mol
N -2.79 -1.75 -0.22
N -2.49 -0.66 -0.28
N -2.29 0.56 -0.28
C -1.09 0.99 -0.98
C 0.21 0.71 -0.23
O 1.17 1.43 -0.29
O 0.17 -0.44 0.44
C 1.39 -0.74 1.15
O 2.43 -1.00 0.30
H -1.00 0.52 -1.96
H -1.16 2.06 -1.11
H 1.16 -1.64 1.71
H 1.59 0.10 1.82
H 2.72 -0.16 -0.06

14
[N-]=[N+]=NCC(=O)OCO conformer 3, 0.99 kcal/mol
N 1.74 2.73 -0.72
N 0.67 2.37 -0.81
N -0.54 2.11 -0.86
C -0.86 0.77 -1.34
C -0.51 -0.37 -0.40
O -0.98 -1.47 -0.53
O 0.38 -0.03 0.53
C 0.78 -1.13 1.38
O -0.24 -1.57 2.18
H -1.93 0.74 -1.50
H -0.38 0.56 -2.29
H 1.56 -0.72 2.01
H 1.16 -1.92 0.72
H -0.85 -2.06 1.62

14
[N-]=[N+]=NCC(=O)OCO conformer 4, 2.29 kcal/mol
N 0.49 -2.32 3.87
N 0.27 -1.97 2.82
N 0.02 -1.74 1.63
C 0.04 -0.32 1.31
C -0.12 -0.15 -0.18
O -0.13 -1.03 -1.00
O -0.23 1.15 -0.48
C -0.37 1.41 -1.89
O 0.78 1.11 -2.59
H 0.98 0.16 1.59
H -0.77 0.22 1.80
H -1.23 0.85 -2.25
H -0.53 2.48 -1.96
H 0.82 0.15 -2.66

**CN[C@@H]1CNC[C@@H](N(C(C)=O)[P@@](C)CS(N)(=O)=O)C[C@H]1O**

| conformer | shape | energy above the lowest (kcal/mol) |
| --- | --- | --- |
| 1 | C1-N2-C3-C4 -78°; C6-C7-N8-C9 -104°; C7-N8-C9-C10 4°; C7-N8-P12-C13 128°; N8-P12-C14-S15 65° | 0.00 |
| 2 | C1-N2-C3-C4 49°; C6-C7-N8-C9 -110°; C7-N8-C9-C10 7°; C7-N8-P12-C13 124°; N8-P12-C14-S15 66°; hydrogen bond O21-H···N2 2.21 Å | 0.44 |
| 3 | C1-N2-C3-C4 50°; C6-C7-N8-C9 -102°; C7-N8-C9-C10 -5°; C7-N8-P12-C13 128°; N8-P12-C14-S15 151°; hydrogen bond O21-H···N2 2.15 Å | 0.57 |
| 4 | C1-N2-C3-C4 -81°; C6-C7-N8-C9 67°; C7-N8-C9-C10 -180°; C7-N8-P12-C13 -48°; N8-P12-C14-S15 165° | 3.55 |
| 5 | C1-N2-C3-C4 -84°; C6-C7-N8-C9 -119°; C7-N8-C9-C10 173°; C7-N8-P12-C13 121°; N8-P12-C14-S15 64°; hydrogen bond O21-H···N2 1.95 Å | 5.27 |

**CN[C@@H]1CNC[C@@H](N(C(C)=O)[P@](C)CS(N)(=O)=O)C[C@@H]1O**

| conformer | shape | energy above the lowest (kcal/mol) |
| --- | --- | --- |
| 1 | C1-N2-C3-C4 -169°; C6-C7-N8-C9 71°; C7-N8-C9-C10 -177°; C7-N8-P12-C13 47°; N8-P12-C14-S15 -71°; hydrogen bond O21-H···O17 1.95 Å | 0.00 |
| 2 | C1-N2-C3-C4 -159°; C6-C7-N8-C9 69°; C7-N8-C9-C10 179°; C7-N8-P12-C13 49°; N8-P12-C14-S15 -168°; hydrogen bond O21-H···N2 1.95 Å | 0.20 |
| 3 | C1-N2-C3-C4 -59°; C6-C7-N8-C9 -165°; C7-N8-C9-C10 9°; C7-N8-P12-C13 -136°; N8-P12-C14-S15 -76°; hydrogen bond N16-H···N5 2.13 Å; hydrogen bond O21-H···N2 2.29 Å | 1.07 |
| 4 | C1-N2-C3-C4 -65°; C6-C7-N8-C9 60°; C7-N8-C9-C10 178°; C7-N8-P12-C13 57°; N8-P12-C14-S15 104°; hydrogen bond O21-H···O18 1.95 Å | 3.12 |
| 5 | C1-N2-C3-C4 -162°; C6-C7-N8-C9 67°; C7-N8-C9-C10 11°; C7-N8-P12-C13 -18°; N8-P12-C14-S15 37°; hydrogen bond O21-H···N2 2.09 Å | 3.42 |